## Geometry and vibrations of O=C(Cc1ccco1)O/N=C/C1CC1, C10H11NO3 (calculated, gas phase, Å, at the energy minimum)

Harmonic vibrations (cm^-1): 17, 32, 41, 47, 88, 109, 128, 227, 238, 257, 311, 370, 451, 459, 485, 581, 610, 635, 700, 746, 778, 783, 821, 839, 873, 877, 897, 900, 920, 944, 946, 971, 988, 1000, 1031, 1059, 1084, 1106, 1134, 1174, 1189, 1206, 1214, 1226, 1244, 1253, 1296, 1314, 1338, 1420, 1426, 1456, 1476, 1514, 1551, 1650, 1690, 1837, 3071, 3106, 3124, 3150, 3154, 3204, 3239, 3252, 3258, 3269, 3293
Zero-point energy: 5.336 eV
Entropy at 298.15 K (vibrations below 60 cm^-1 counted as 60): 488.2 J/(mol K)
Rotational constants (GHz): 1.073, 0.347, 0.286

25
O=C(Cc1ccco1)O/N=C/C1CC1
H -2.72 2.88 -1.58
O 2.93 1.35 -0.60
C 1.85 1.44 -0.08
C -1.19 2.90 1.34
H 1.57 2.84 1.48
O -0.79 2.80 -0.85
C 0.90 -3.11 -0.46
H 1.72 3.54 -0.13
C -2.44 2.94 0.64
C -0.22 2.82 0.39
C -2.13 2.88 -0.68
H -1.03 2.93 2.40
C 0.12 -4.17 0.29
H 0.16 -4.66 -1.87
H -1.09 -3.42 -1.41
H -0.41 -1.42 0.10
C -0.17 -3.93 -1.15
H -3.43 3.01 1.06
C 1.25 2.74 0.44
H -0.61 -3.82 1.02
H 1.93 -3.33 -0.70
H 0.65 -5.07 0.57
C 0.61 -1.71 -0.16
O 1.00 0.41 0.16
N 1.55 -0.85 -0.20